A relaxed molecule: calculated positions (bohr); atoms in no particular order

H1: at (2.902, -0.014, -0.705)
N2: at (-0.414, 1.755, 0.563)
H3: at (-3.303, -0.384, -1.605)
H4: at (-3.450, -3.391, -2.968)
H5: at (1.673, -1.240, 2.117)
N6: at (-2.515, -2.062, -1.995)
C7: at (0.351, 3.646, 1.749)
H8: at (-0.777, 5.331, 1.992)
O9: at (0.950, -4.554, -1.581)
Br10: at (3.587, 3.963, 3.350)
C11: at (1.147, -0.477, 0.275)
C12: at (-0.147, -2.573, -1.197)

Bonds of each atom but hydrogen, with their lengths:
N2: C7 2.360, C11 2.739
N6: H3 1.894, H4 1.894, C12 2.551
C7: N2 2.360, H8 2.042, Br10 3.624
O9: C12 2.297
Br10: C7 3.624
C11: H1 2.063, N2 2.739, H5 2.062, C12 2.870
C12: N6 2.551, O9 2.297, C11 2.870

Double bonds: N2=C7, O9=C12

SMILES: NC(=O)C/N=C\Br

Atoms in the order of the SMILES: N6, C12, O9, C11, N2, C7, Br10